Computed enthalpies of homolysis (gas phase, 298.15 K, some bonds left out, ±0.02 eV):

CN=Cc1ccccc1

bond  radicals formed                         enthalpy of homolysis (eV)
C-N   methyl radical ([CH3]) + [N]=Cc1ccccc1  3.303
C-H   [CH2]N=Cc1ccccc1 + hydrogen atom ([H])  3.661
C-H   CN=[C]c1ccccc1 + hydrogen atom ([H])    4.256
C-C   [CH]=NC + phenyl radical ([c]1ccccc1)   4.581
C-H   CN=Cc1c[c]ccc1 + hydrogen atom ([H])    4.882
C-H   CN=Cc1cc[c]cc1 + hydrogen atom ([H])    4.891
C-H   CN=Cc1[c]cccc1 + hydrogen atom ([H])    4.899

CN=Cc1ccncc1

bond  radicals formed                         enthalpy of homolysis (eV)
C-N   methyl radical ([CH3]) + [N]=Cc1ccncc1  3.334
C-H   [CH2]N=Cc1ccncc1 + hydrogen atom ([H])  3.659
C-H   CN=[C]c1ccncc1 + hydrogen atom ([H])    4.243
C-C   [CH]=NC + [c]1ccncc1                    4.534
C-H   CN=Cc1c[c]ncc1 + hydrogen atom ([H])    4.655
C-H   CN=Cc1[c]cncc1 + hydrogen atom ([H])    4.990

COC(=O)C=NCN

bond  radicals formed                          enthalpy of homolysis (eV)
C-H   COC(=O)C=N[CH]N + hydrogen atom ([H])    2.955
C-N   COC(=O)C=[N] + [CH2]N                    3.075
C-N   [CH2]N=CC(=O)OC + amino radical ([NH2])  3.166
C-C   CO[C]=O + [CH]=NCN                       3.817
C-H   COC(=O)[C]=NCN + hydrogen atom ([H])     4.154
C-H   [CH2]OC(=O)C=NCN + hydrogen atom ([H])   4.301
C-O   methoxy radical (C[O]) + NCN=C[C]=O      4.335
N-H   COC(=O)C=NC[NH] + hydrogen atom ([H])    4.382

COC(=O)CN=CN

bond  radicals formed                         enthalpy of homolysis (eV)
C-N   [CH2]C(=O)OC + [N]=CN                   3.259
C-C   CO[C]=O + [CH2]N=CN                     3.503
C-H   COC(=O)[CH]N=CN + hydrogen atom ([H])   3.517
C-N   [CH]=NCC(=O)OC + amino radical ([NH2])  4.303
C-H   COC(=O)CN=[C]N + hydrogen atom ([H])    4.319
N-H   COC(=O)CN=C[NH] + hydrogen atom ([H])   4.320
C-H   [CH2]OC(=O)CN=CN + hydrogen atom ([H])  4.323
C-O   methoxy radical (C[O]) + NC=NC[C]=O     4.327